# Calculated reaction enthalpies from bond strengths (isolated molecules, 298.15 K, bond dissociation enthalpies in kJ/mol, machine-learned potential, ±2 kJ/mol)

C#CCS(C)=O + chlorine, ClCl -> C#CCS(=O)CCl + hydrogen chloride, Cl: ΔH -102 kJ/mol
  broken: C-H in C#CCS(C)=O 425, Cl-Cl in chlorine, ClCl 242
  formed: C-Cl in C#CCS(=O)CCl 338, H-Cl in hydrogen chloride, Cl 431

2-propargylthiophene, C#CCc1cccs1 + hydrogen peroxide, OO -> water, O + OC#CCc1cccs1: ΔH -236 kJ/mol
  broken: H-C in 2-propargylthiophene, C#CCc1cccs1 558, O-O in hydrogen peroxide, OO 210
  formed: H-O in water, O 496, C-O in OC#CCc1cccs1 508